Calculated bond lengths and angles (gas phase, atoms numbered as in the SMILES, hydrogens last):

**O=C(Nc1ccco1)N[C@H]1N[C@H](O)[C@H]2CCNC[C@H]12**

{"bond": "O1=C2", "length_angstrom": 1.218}
{"bond": "C2-N3", "length_angstrom": 1.397}
{"bond": "N3-C4", "length_angstrom": 1.386}
{"bond": "C4:C5", "length_angstrom": 1.356}
{"bond": "C5:C6", "length_angstrom": 1.434}
{"bond": "C6:C7", "length_angstrom": 1.352}
{"bond": "C7:O8", "length_angstrom": 1.368}
{"bond": "C2-N9", "length_angstrom": 1.357}
{"bond": "N9-C10", "length_angstrom": 1.452}
{"bond": "C10-N11", "length_angstrom": 1.472}
{"bond": "N11-C12", "length_angstrom": 1.462}
{"bond": "C12-O13", "length_angstrom": 1.406}
{"bond": "C12-C14", "length_angstrom": 1.518}
{"bond": "C14-C15", "length_angstrom": 1.512}
{"bond": "C15-C16", "length_angstrom": 1.535}
{"bond": "C16-N17", "length_angstrom": 1.464}
{"bond": "N17-C18", "length_angstrom": 1.464}
{"bond": "C18-C19", "length_angstrom": 1.517}
{"bond": "O8:C4", "length_angstrom": 1.364}
{"bond": "C19-C10", "length_angstrom": 1.529}
{"bond": "C19-C14", "length_angstrom": 1.519}

{"angle": "O1-C2-N3", "value_degrees": 120.1}
{"angle": "O1-C2-N9", "value_degrees": 124.6}
{"angle": "N3-C2-N9", "value_degrees": 115.3}
{"angle": "C2-N3-C4", "value_degrees": 125.5}
{"angle": "N3-C4-C5", "value_degrees": 132.8}
{"angle": "N3-C4-O8", "value_degrees": 116.5}
{"angle": "C5-C4-O8", "value_degrees": 110.7}
{"angle": "C4-C5-C6", "value_degrees": 106.0}
{"angle": "C5-C6-C7", "value_degrees": 106.4}
{"angle": "C6-C7-O8", "value_degrees": 110.4}
{"angle": "C7-O8-C4", "value_degrees": 106.5}
{"angle": "C2-N9-C10", "value_degrees": 122.9}
{"angle": "N9-C10-N11", "value_degrees": 113.1}
{"angle": "N9-C10-C19", "value_degrees": 115.1}

**O=C(Nc1ccco1)N[C@H]1N[C@H](O)[C@@H]2CCNC[C@H]12**

{"bond": "O1=C2", "length_angstrom": 1.217}
{"bond": "C2-N3", "length_angstrom": 1.381}
{"bond": "N3-C4", "length_angstrom": 1.384}
{"bond": "C4:C5", "length_angstrom": 1.356}
{"bond": "C5:C6", "length_angstrom": 1.438}
{"bond": "C6:C7", "length_angstrom": 1.350}
{"bond": "C7:O8", "length_angstrom": 1.374}
{"bond": "C2-N9", "length_angstrom": 1.364}
{"bond": "N9-C10", "length_angstrom": 1.459}
{"bond": "C10-N11", "length_angstrom": 1.459}
{"bond": "N11-C12", "length_angstrom": 1.446}
{"bond": "C12-O13", "length_angstrom": 1.427}
{"bond": "C12-C14", "length_angstrom": 1.525}
{"bond": "C14-C15", "length_angstrom": 1.528}
{"bond": "C15-C16", "length_angstrom": 1.524}
{"bond": "C16-N17", "length_angstrom": 1.460}
{"bond": "N17-C18", "length_angstrom": 1.457}
{"bond": "C18-C19", "length_angstrom": 1.523}
{"bond": "O8:C4", "length_angstrom": 1.354}
{"bond": "C19-C10", "length_angstrom": 1.534}
{"bond": "C19-C14", "length_angstrom": 1.537}

{"angle": "O1-C2-N3", "value_degrees": 122.9}
{"angle": "O1-C2-N9", "value_degrees": 123.0}
{"angle": "N3-C2-N9", "value_degrees": 114.2}
{"angle": "C2-N3-C4", "value_degrees": 123.2}
{"angle": "N3-C4-C5", "value_degrees": 135.2}
{"angle": "N3-C4-O8", "value_degrees": 113.0}
{"angle": "C5-C4-O8", "value_degrees": 111.8}
{"angle": "C4-C5-C6", "value_degrees": 104.9}
{"angle": "C5-C6-C7", "value_degrees": 107.1}
{"angle": "C6-C7-O8", "value_degrees": 110.0}
{"angle": "C7-O8-C4", "value_degrees": 106.2}
{"angle": "C2-N9-C10", "value_degrees": 119.2}
{"angle": "N9-C10-N11", "value_degrees": 107.3}
{"angle": "N9-C10-C19", "value_degrees": 112.7}

**O=C(Nc1ccco1)c1cc(/N=C\c2ccccc2)co1**

{"bond": "O1=C2", "length_angstrom": 1.216}
{"bond": "C2-N3", "length_angstrom": 1.366}
{"bond": "N3-C4", "length_angstrom": 1.382}
{"bond": "C4:C5", "length_angstrom": 1.356}
{"bond": "C5:C6", "length_angstrom": 1.437}
{"bond": "C6:C7", "length_angstrom": 1.351}
{"bond": "C7:O8", "length_angstrom": 1.371}
{"bond": "C2-C9", "length_angstrom": 1.471}
{"bond": "C9:C10", "length_angstrom": 1.355}
{"bond": "C10:C11", "length_angstrom": 1.436}
{"bond": "C11-N12", "length_angstrom": 1.399}
{"bond": "N12=C13", "length_angstrom": 1.278}
{"bond": "C13-C14", "length_angstrom": 1.479}
{"bond": "C14:C15", "length_angstrom": 1.398}
{"bond": "C15:C16", "length_angstrom": 1.388}
{"bond": "C16:C17", "length_angstrom": 1.392}
{"bond": "C17:C18", "length_angstrom": 1.390}
{"bond": "C18:C19", "length_angstrom": 1.389}
{"bond": "C11:C20", "length_angstrom": 1.363}
{"bond": "C20:O21", "length_angstrom": 1.359}
{"bond": "O8:C4", "length_angstrom": 1.353}
{"bond": "O21:C9", "length_angstrom": 1.366}
{"bond": "C19:C14", "length_angstrom": 1.397}

{"angle": "O1-C2-N3", "value_degrees": 123.9}
{"angle": "O1-C2-C9", "value_degrees": 122.0}
{"angle": "N3-C2-C9", "value_degrees": 114.1}
{"angle": "C2-N3-C4", "value_degrees": 123.8}
{"angle": "N3-C4-C5", "value_degrees": 134.7}
{"angle": "N3-C4-O8", "value_degrees": 113.4}
{"angle": "C5-C4-O8", "value_degrees": 111.9}
{"angle": "C4-C5-C6", "value_degrees": 104.8}
{"angle": "C5-C6-C7", "value_degrees": 107.0}
{"angle": "C6-C7-O8", "value_degrees": 110.2}
{"angle": "C7-O8-C4", "value_degrees": 106.1}
{"angle": "C2-C9-C10", "value_degrees": 130.6}
{"angle": "C2-C9-O21", "value_degrees": 118.5}
{"angle": "C10-C9-O21", "value_degrees": 110.9}

**O=C(Nc1ccco1)c1ccccc1**

{"bond": "O1=C2", "length_angstrom": 1.216}
{"bond": "C2-N3", "length_angstrom": 1.369}
{"bond": "N3-C4", "length_angstrom": 1.384}
{"bond": "C4:C5", "length_angstrom": 1.356}
{"bond": "C5:C6", "length_angstrom": 1.437}
{"bond": "C6:C7", "length_angstrom": 1.351}
{"bond": "C7:O8", "length_angstrom": 1.372}
{"bond": "C2-C9", "length_angstrom": 1.494}
{"bond": "C9:C10", "length_angstrom": 1.395}
{"bond": "C10:C11", "length_angstrom": 1.390}
{"bond": "C11:C12", "length_angstrom": 1.390}
{"bond": "C12:C13", "length_angstrom": 1.392}
{"bond": "C13:C14", "length_angstrom": 1.388}
{"bond": "O8:C4", "length_angstrom": 1.354}
{"bond": "C14:C9", "length_angstrom": 1.394}

{"angle": "O1-C2-N3", "value_degrees": 122.2}
{"angle": "O1-C2-C9", "value_degrees": 122.5}
{"angle": "N3-C2-C9", "value_degrees": 115.3}
{"angle": "C2-N3-C4", "value_degrees": 123.8}
{"angle": "N3-C4-C5", "value_degrees": 134.9}
{"angle": "N3-C4-O8", "value_degrees": 113.2}
{"angle": "C5-C4-O8", "value_degrees": 111.9}
{"angle": "C4-C5-C6", "value_degrees": 104.8}
{"angle": "C5-C6-C7", "value_degrees": 107.0}
{"angle": "C6-C7-O8", "value_degrees": 110.1}
{"angle": "C7-O8-C4", "value_degrees": 106.1}
{"angle": "C2-C9-C10", "value_degrees": 123.3}
{"angle": "C2-C9-C14", "value_degrees": 117.1}
{"angle": "C10-C9-C14", "value_degrees": 119.6}

**O=C(Nc1cccs1)[C@]12CCCN[C@]13NCC[C@H]3S2**

{"bond": "O1=C2", "length_angstrom": 1.219}
{"bond": "C2-N3", "length_angstrom": 1.355}
{"bond": "N3-C4", "length_angstrom": 1.392}
{"bond": "C4:C5", "length_angstrom": 1.370}
{"bond": "C5:C6", "length_angstrom": 1.420}
{"bond": "C6:C7", "length_angstrom": 1.364}
{"bond": "C7:S8", "length_angstrom": 1.718}
{"bond": "C2-C9", "length_angstrom": 1.527}
{"bond": "C9-C10", "length_angstrom": 1.523}
{"bond": "C10-C11", "length_angstrom": 1.519}
{"bond": "C11-C12", "length_angstrom": 1.520}
{"bond": "C12-N13", "length_angstrom": 1.463}
{"bond": "N13-C14", "length_angstrom": 1.467}
{"bond": "C14-N15", "length_angstrom": 1.462}
{"bond": "N15-C16", "length_angstrom": 1.516}
{"bond": "C16-C17", "length_angstrom": 1.568}
{"bond": "C17-C18", "length_angstrom": 1.511}
{"bond": "C18-S19", "length_angstrom": 1.847}
{"bond": "S8:C4", "length_angstrom": 1.724}
{"bond": "C14-C9", "length_angstrom": 1.568}
{"bond": "S19-C9", "length_angstrom": 1.891}
{"bond": "C18-C14", "length_angstrom": 1.504}

{"angle": "O1-C2-N3", "value_degrees": 123.4}
{"angle": "O1-C2-C9", "value_degrees": 121.0}
{"angle": "N3-C2-C9", "value_degrees": 115.5}
{"angle": "C2-N3-C4", "value_degrees": 124.3}
{"angle": "N3-C4-C5", "value_degrees": 124.6}
{"angle": "N3-C4-S8", "value_degrees": 123.3}
{"angle": "C5-C4-S8", "value_degrees": 112.2}
{"angle": "C4-C5-C6", "value_degrees": 112.1}
{"angle": "C5-C6-C7", "value_degrees": 112.4}
{"angle": "C6-C7-S8", "value_degrees": 112.5}
{"angle": "C7-S8-C4", "value_degrees": 90.9}
{"angle": "C2-C9-C10", "value_degrees": 107.2}
{"angle": "C2-C9-C14", "value_degrees": 118.2}
{"angle": "C2-C9-S19", "value_degrees": 108.5}